Electron affinities of radicals, computed (gas phase, 298.15 K, ±0.5 kcal/mol)

{"radical": "NCOC(=O)[C](N)CN", "anion": "NCOC(=O)[C-](N)CN", "electron_affinity_kcal_per_mol": 28.2}
{"radical": "[NH]CC(N)C(=O)OCN", "anion": "[NH-]CC(N)C(=O)OCN", "electron_affinity_kcal_per_mol": 30.7}
{"radical": "N#C[C](N)CC(F)(F)F", "anion": "N#C[C-](N)CC(F)(F)F", "electron_affinity_kcal_per_mol": 31.8}
{"radical": "[NH]C(CN)C(=O)OCN", "anion": "[NH-]C(CN)C(=O)OCN", "electron_affinity_kcal_per_mol": 33.6}
{"radical": "N#Cc1ccc(C(N)CC[NH])cc1", "anion": "N#Cc1ccc(C(N)CC[NH-])cc1", "electron_affinity_kcal_per_mol": 35.7}
{"radical": "N#Cc1ccc(C([NH])CCN)cc1", "anion": "N#Cc1ccc(C([NH-])CCN)cc1", "electron_affinity_kcal_per_mol": 37.7}
{"radical": "CC(=O)[CH]C1CCC(O)CC1", "anion": "CC(=O)[CH-]C1CCC(O)CC1", "electron_affinity_kcal_per_mol": 43.3}
{"radical": "[CH2]C(=O)CC1CCC(O)CC1", "anion": "[CH2-]C(=O)CC1CCC(O)CC1", "electron_affinity_kcal_per_mol": 46.6}
{"radical": "N#CC([NH])CC(F)(F)F", "anion": "N#CC([NH-])CC(F)(F)F", "electron_affinity_kcal_per_mol": 47.9}
{"radical": "CC(=O)CC1CCC([O])CC1", "anion": "CC(=O)CC1CCC([O-])CC1", "electron_affinity_kcal_per_mol": 48.9}
{"radical": "[CH2]C(=O)Nc1ccnc(SC)n1", "anion": "[CH2-]C(=O)Nc1ccnc(SC)n1", "electron_affinity_kcal_per_mol": 55.3}
{"radical": "O=C([N]CCc1ccccc1)OCC1CC1", "anion": "O=C([N-]CCc1ccccc1)OCC1CC1", "electron_affinity_kcal_per_mol": 65.1}
{"radical": "[C]#CCc1ccno1", "anion": "[C-]#CCc1ccno1", "electron_affinity_kcal_per_mol": 77.2}
{"radical": "CSc1nccc([N]C(C)=O)n1", "anion": "CSc1nccc([N-]C(C)=O)n1", "electron_affinity_kcal_per_mol": 78.2}
{"radical": "[C]#CCNC[N+](=O)[O-]", "anion": "[C-]#CCNC[N+](=O)[O-]", "electron_affinity_kcal_per_mol": 78.5}
{"radical": "COC(=O)COP([O])(=O)OC", "anion": "COC(=O)COP(=O)([O-])OC", "electron_affinity_kcal_per_mol": 103.1}